Vibrations, calculated (isolated molecules, harmonic):

C=C(CO/C=C/C#N)OC(F)(F)F, C7H6F3NO2

Vibrational wavenumbers, cm⁻¹: 23, 54, 66, 72, 118, 157, 160, 186, 278, 297, 331, 391, 423, 489, 508, 513, 524, 597, 621, 665, 722, 749, 797, 874, 886, 957, 975, 1005, 1043, 1061, 1066, 1228, 1252, 1264, 1269, 1281, 1309, 1310, 1367, 1436, 1460, 1511, 1682, 1736, 2280, 3021, 3067, 3201, 3220, 3229, 3300
Zero-point energy: 80.1 kcal/mol
Entropy at 298.15 K (vibrations below 60 cm^-1 counted as 60): 473.9 J/(mol K)
Rotational constants (GHz): 2.479, 0.260, 0.246

C=C(CO/C=C\C#N)OC(F)(F)F, C7H6F3NO2

Vibrational wavenumbers, cm⁻¹: 21, 31, 40, 81, 108, 121, 168, 273, 298, 316, 343, 388, 419, 453, 479, 540, 576, 621, 637, 706, 735, 750, 768, 875, 888, 916, 930, 941, 1012, 1035, 1094, 1179, 1227, 1251, 1256, 1272, 1307, 1334, 1414, 1437, 1452, 1504, 1695, 1729, 2278, 3038, 3120, 3173, 3194, 3237, 3292
Zero-point energy: 80.0 kcal/mol
Entropy at 298.15 K (vibrations below 60 cm^-1 counted as 60): 471.1 J/(mol K)
Rotational constants (GHz): 2.322, 0.299, 0.292

C=C(CO/C=C\C#N)SC, C7H9NOS

Vibrational wavenumbers, cm⁻¹: 17, 45, 81, 94, 118, 187, 203, 251, 301, 316, 375, 398, 439, 575, 599, 631, 714, 727, 741, 770, 908, 911, 944, 960, 980, 995, 1015, 1074, 1150, 1231, 1268, 1306, 1358, 1388, 1431, 1446, 1480, 1495, 1508, 1652, 1692, 2275, 3049, 3054, 3123, 3148, 3149, 3157, 3178, 3240, 3245
Zero-point energy: 92.1 kcal/mol
Entropy at 298.15 K (vibrations below 60 cm^-1 counted as 60): 444.4 J/(mol K)
Rotational constants (GHz): 1.888, 0.666, 0.572